# Conformers (calculated, isolated molecules, atoms numbered as in the SMILES, hydrogens last, ±0.004 eV)

## CS[C@H]1C[C@H]2CNC[C@@H]2CCS1

conformer	shape	relative energy (eV)
1	C1-S2-C3-C4 166°	0.000
2	C1-S2-C3-C4 166°	0.010
3	C1-S2-C3-C4 -62°	0.059
4	C1-S2-C3-C4 -63°	0.068
5	C1-S2-C3-C4 -74°	0.100

## C[C@H]1CCC[C@H]2N[C@H](C#Cc3ccccc3)C[C@H]2C1

conformer	shape	relative energy (eV)
1	differs in other angles	0.000
2	differs in other angles	0.000
3	differs in other angles	0.001
4	differs in other angles	0.004
5	differs in other angles	0.229